Geometry and vibrations, computed (gas phase, Å, at the energy minimum):

**COC(=O)c1cc(C)cc(OCc2[nH]nnc2F)c1, C12H12FN3O3**

Vibrational wavenumbers, cm⁻¹: 13, 20, 23, 30, 45, 98, 102, 137, 160, 181, 196, 223, 232, 254, 294, 306, 346, 361, 386, 450, 481, 506, 546, 551, 574, 593, 617, 660, 692, 699, 731, 772, 782, 800, 884, 885, 911, 930, 946, 1003, 1013, 1015, 1030, 1050, 1066, 1096, 1108, 1147, 1179, 1187, 1210, 1223, 1233, 1269, 1285, 1310, 1333, 1351, 1372, 1381, 1416, 1423, 1469, 1481, 1492, 1496, 1497, 1508, 1515, 1517, 1539, 1642, 1662, 1669, 1781, 3043, 3060, 3066, 3112, 3116, 3133, 3149, 3182, 3186, 3201, 3241, 3654
Zero-point energy: 619.2 kJ/mol
Entropy at 298.15 K (vibrations below 60 cm^-1 counted as 60): 567.0 J/(mol K)
Rotational constants (GHz): 0.449, 0.297, 0.204

31
COC(=O)c1cc(C)cc(OCc2[nH]nnc2F)c1
O 0.76 -1.95 -2.97
O 1.28 0.17 -2.46
H -1.76 -3.71 2.36
C -1.15 -3.84 1.47
C -0.46 -1.45 1.87
H -2.22 2.29 2.12
H 2.03 1.36 -3.90
C -0.58 -2.53 0.99
C -0.30 3.44 -0.03
H 2.50 -0.36 -4.05
C 0.08 -0.24 1.44
O 0.15 0.74 2.40
C 0.82 -1.05 -2.17
H -0.34 -4.53 1.71
C 0.39 -1.17 -0.75
H 1.57 1.95 1.47
N -1.51 3.87 -0.43
H 0.93 0.84 -0.24
H 0.76 2.56 2.92
C 0.52 -0.09 0.13
H 0.86 0.14 -4.49
F 0.79 3.70 -0.73
C -0.38 2.71 1.13
C 0.61 2.01 1.99
H -1.76 -4.30 0.69
C -0.15 -2.37 -0.32
H -0.24 -3.18 -1.04
N -1.71 2.75 1.38
C 1.69 0.33 -3.82
H -0.79 -1.53 2.89
N -2.38 3.43 0.44

**COC(=O)[C@@]1(SC)CC[C@H]2[C@@H](CCNC[C@@H]2OC(F)(F)F)C1, C14H22F3NO3S**

Vibrational wavenumbers, cm⁻¹: 28, 40, 49, 57, 66, 84, 90, 112, 117, 137, 160, 182, 189, 192, 209, 226, 252, 266, 279, 297, 310, 317, 331, 361, 380, 406, 422, 453, 470, 495, 503, 516, 532, 567, 598, 632, 656, 686, 739, 745, 752, 786, 792, 845, 855, 895, 909, 922, 935, 956, 980, 986, 991, 997, 1020, 1039, 1068, 1073, 1078, 1104, 1113, 1131, 1158, 1161, 1174, 1185, 1191, 1198, 1214, 1221, 1237, 1254, 1261, 1277, 1289, 1297, 1314, 1324, 1325, 1334, 1337, 1357, 1361, 1372, 1386, 1393, 1403, 1407, 1410, 1417, 1448, 1472, 1475, 1478, 1485, 1491, 1494, 1495, 1496, 1506, 1508, 1512, 1520, 1768, 2970, 2984, 3005, 3018, 3020, 3023, 3028, 3045, 3049, 3064, 3065, 3069, 3080, 3082, 3090, 3112, 3114, 3138, 3147, 3148, 3181, 3565
Zero-point energy: 955.7 kJ/mol
Entropy at 298.15 K (vibrations below 60 cm^-1 counted as 60): 647.7 J/(mol K)
Rotational constants (GHz): 0.426, 0.156, 0.128

44
COC(=O)[C@@]1(SC)CC[C@H]2[C@@H](CCNC[C@@H]2OC(F)(F)F)C1
H 0.84 3.29 1.69
H 0.07 1.69 -1.79
H 5.25 2.06 -1.47
H -1.42 -0.41 -1.31
H 2.25 -0.99 -0.37
H 2.35 3.19 2.61
C -0.95 1.20 0.04
C -1.08 -3.38 0.02
H -0.88 -4.42 -0.26
H 1.03 -3.01 0.07
C 1.35 -0.44 -0.65
H 4.49 1.79 -3.05
F -2.57 0.76 2.90
H 0.23 -2.62 -1.45
F -4.54 1.32 2.22
H -3.79 -1.54 -0.74
H 0.29 -1.01 1.12
C -1.16 -0.29 -0.25
C -2.30 -0.85 0.60
H -1.88 -1.15 1.56
C -3.10 -1.99 -0.02
C 0.23 1.78 -0.71
F -4.10 -0.73 2.73
H -0.80 1.34 1.12
C 4.78 1.32 -2.11
H -1.25 -3.37 1.10
C 1.53 1.05 -0.38
C 1.88 2.99 1.65
C 0.13 -1.07 0.04
C 2.68 1.66 -1.17
H 1.24 -0.56 -1.73
C -3.61 0.37 2.15
H -3.69 -2.45 0.77
C 0.13 -2.55 -0.36
H 0.34 2.85 -0.51
O 3.63 0.76 -1.47
H 5.45 0.49 -2.29
N -2.25 -2.93 -0.73
O -3.29 0.19 0.87
H -2.81 -3.71 -1.02
O 2.74 2.82 -1.47
S 2.04 1.22 1.38
H -1.85 1.76 -0.22
H 2.40 3.55 0.87

**CSc1cc(C(N)=O)oc1C(C)C, C9H13NO2S**

Vibrational wavenumbers, cm⁻¹: 24, 40, 58, 79, 112, 118, 135, 146, 177, 189, 222, 239, 265, 288, 344, 370, 432, 470, 507, 547, 558, 635, 654, 711, 726, 729, 768, 870, 900, 937, 970, 975, 976, 995, 1055, 1075, 1093, 1102, 1139, 1196, 1213, 1269, 1349, 1350, 1355, 1382, 1389, 1402, 1423, 1474, 1490, 1494, 1498, 1509, 1515, 1592, 1615, 1648, 1759, 3038, 3040, 3049, 3063, 3115, 3120, 3122, 3124, 3146, 3148, 3272, 3615, 3757
Zero-point energy: 551.2 kJ/mol
Entropy at 298.15 K (vibrations below 60 cm^-1 counted as 60): 516.5 J/(mol K)
Rotational constants (GHz): 0.841, 0.517, 0.358

26
CSc1cc(C(N)=O)oc1C(C)C
C 0.19 2.00 2.57
H -0.51 -1.27 -1.97
C -0.07 -1.16 0.70
H -2.16 1.28 -1.65
H -0.20 3.26 0.99
H 1.72 -4.36 0.50
H 0.09 4.03 2.52
C 0.05 0.83 1.69
H 1.43 0.26 -2.31
H 2.23 -2.78 -0.11
H 0.20 0.53 -3.55
H -2.75 -0.37 -1.42
H 0.35 1.65 -2.20
H 1.95 -3.02 1.63
N 0.02 3.20 1.96
H 0.35 -0.93 2.91
C 0.15 -0.49 1.95
C 1.63 -3.29 0.63
S -0.12 -2.89 0.41
C 0.41 0.60 -2.48
O 0.44 1.87 3.75
C -2.03 0.24 -1.96
H -2.25 0.18 -3.02
C -0.29 -0.19 -0.23
C -0.60 -0.22 -1.69
O -0.23 1.04 0.36